Proton affinities, computed (gas phase, 298.15 K, from a machine-learned potential, ±1.8 kJ/mol)

**CC(Cl)OC(F)(F)F**

| ion formed | atom | proton affinity (kJ/mol) |
| --- | --- | --- |
| CC(Cl)[OH+]C(F)(F)F | O | 672 |

**CC(Cl)S(C)(=O)=O**

| ion formed | atom | proton affinity (kJ/mol) |
| --- | --- | --- |
| CC(Cl)S(C)(=O)=[OH+] | O | 790 |

**CCC(Cl)B(O)O**

| ion formed | atom | proton affinity (kJ/mol) |
| --- | --- | --- |
| CCC(Cl)B(O)[OH2+] | O | 753 |

**CCC(Cl)C1CO1**

| ion formed | atom | proton affinity (kJ/mol) |
| --- | --- | --- |
| CCC(Cl)C1C[OH+]1 | O | 801 |

**CCC(Cl)CCOC**

| ion formed | atom | proton affinity (kJ/mol) |
| --- | --- | --- |
| CCC(Cl)CC[OH+]C | O | 846 |

**CCC(Cl)SC**

| ion formed | atom | proton affinity (kJ/mol) |
| --- | --- | --- |
| CCC(Cl)[SH+]C | S | 819 |

**CCC(N)Cl**

| ion formed | atom | proton affinity (kJ/mol) |
| --- | --- | --- |
| CCC([NH3+])Cl | N | 865 |